# Acidities, computed (gas phase, 298.15 K, ±0.5 kcal/mol)

## CCC(=O)NCC=O

| ion formed | atom | deprotonation enthalpy (kcal/mol) |
| --- | --- | --- |
| CCC(=O)N[CH-]C=O | C | 350.5 |
| CCC(=O)[N-]CC=O | N | 351.5 |
| C[CH-]C(=O)NCC=O | C | 370.6 |

## CCC(=O)NCCN

| ion formed | atom | deprotonation enthalpy (kcal/mol) |
| --- | --- | --- |
| CCC(=O)[N-]CCN | N | 356.9 |
| C[CH-]C(=O)NCCN | C | 374.4 |
| CCC(=O)NCC[NH-] | N | 380.8 |

## CCC(=O)NCCO

| ion formed | atom | deprotonation enthalpy (kcal/mol) |
| --- | --- | --- |
| CCC(=O)[N-]CCO | N | 350.8 |
| C[CH-]C(=O)NCCO | C | 366.3 |
| CCC(=O)NCC[O-] | O | 366.3 |

## CCC(=O)NCCc1ccccc1

| ion formed | atom | deprotonation enthalpy (kcal/mol) |
| --- | --- | --- |
| CCC(=O)[N-]CCc1ccccc1 | N | 356.9 |

## CCC(=O)NCN(C)C

| ion formed | atom | deprotonation enthalpy (kcal/mol) |
| --- | --- | --- |
| CCC(=O)[N-]CN(C)C | N | 357.5 |
| C[CH-]C(=O)NCN(C)C | C | 374.8 |

## CCC(=O)NCNC(C)=O

| ion formed | atom | deprotonation enthalpy (kcal/mol) |
| --- | --- | --- |
| CCC(=O)[N-]CNC(C)=O | N | 350.4 |
| CCC(=O)NC[N-]C(C)=O | N | 350.9 |
| [CH2-]C(=O)NCNC(=O)CC | C | 367.0 |
| C[CH-]C(=O)NCNC(C)=O | C | 367.3 |

## CCC(=O)NCO

| ion formed | atom | deprotonation enthalpy (kcal/mol) |
| --- | --- | --- |
| CCC(=O)[N-]CO | N | 353.1 |
| CCC(=O)NC[O-] | O | 362.9 |
| C[CH-]C(=O)NCO | C | 368.3 |

## CCC(=O)NCSC

| ion formed | atom | deprotonation enthalpy (kcal/mol) |
| --- | --- | --- |
| CCC(=O)[N-]CSC | N | 353.5 |
| C[CH-]C(=O)NCSC | C | 369.9 |